Electron affinities of radicals, computed (isolated molecules, 298.15 K, from a machine-learned potential, ±2 kJ/mol)

| radical | anion | electron affinity (kJ/mol) |
| --- | --- | --- |
| O=C[C]1CCCCCS1 | O=C[C-]1CCCCCS1 | 178 |